Proton affinities, calculated (isolated molecules, 298.15 K, ±3 kJ/mol)

**CC(=O)Nc1cc(C(C)=O)cc(N(C)C)c1**

| ion formed | atom | proton affinity (kJ/mol) |
| --- | --- | --- |
| CC(=O)Nc1cc(C(C)=O)cc([NH+](C)C)c1 | N | 949.4 |
| CC(=O)c1cc(NC(C)=[OH+])cc(N(C)C)c1 | O | 915.3 |
| CC(=O)Nc1cc(C(C)=[OH+])cc(N(C)C)c1 | O | 896.8 |

**CC(=O)Nc1cc(C(C)C)cc([N+](=O)[O-])c1**

| ion formed | atom | proton affinity (kJ/mol) |
| --- | --- | --- |
| CC(=[OH+])Nc1cc(C(C)C)cc([N+](=O)[O-])c1 | O | 863.1 |